**Computed geometry and vibrations (isolated molecules, Å, at the energy minimum)**

CS(=O)(=O)/C=N\C(=O)CC(N)=O, C5H8N2O4S:

20
CS(=O)(=O)/C=N\C(=O)CC(N)=O C5H8N2O4S
H -1.0477 -1.6400 1.3623
N -1.5368 1.1235 -0.2681
N 2.6403 0.4614 0.3074
H 0.5295 2.9859 -0.0338
C -1.3969 -2.2671 0.5455
S -1.0246 -1.4570 -0.9715
O -0.3225 0.6507 1.6037
O -1.5899 -2.1898 -2.0609
O 0.3707 -1.1077 -0.9692
H 0.8182 1.6818 -1.1923
H -2.8826 0.0908 -1.4217
H 2.0901 -0.2614 -0.1243
C -0.3434 1.1375 0.5029
H -2.4686 -2.4404 0.5950
C 2.1032 1.6799 0.5548
C 0.7691 1.9282 -0.1317
H 3.4589 0.2079 0.8298
C -1.9459 0.0980 -0.8711
H -0.8613 -3.2143 0.5116
O 2.6402 2.5321 1.2314

Harmonic vibrations (cm^-1): 54, 70, 84, 96, 139, 144, 181, 198, 222, 304, 330, 386, 397, 417, 441, 488, 523, 544, 588, 631, 644, 713, 732, 802, 877, 888, 927, 954, 985, 990, 1108, 1132, 1177, 1206, 1309, 1341, 1356, 1382, 1401, 1450, 1454, 1466, 1646, 1700, 1778, 1785, 3052, 3074, 3131, 3143, 3162, 3174, 3577, 3716
Zero-point energy: 380 kJ/mol
Entropy at 298.15 K (vibrations below 60 cm^-1 counted as 60): 468.4 J/(mol K)
Rotational constants (GHz): 1.715, 0.516, 0.476

CS(=O)(=O)/C=N/C(=O)CCC(=O)O, C6H9NO5S:

22
CS(=O)(=O)/C=N/C(=O)CCC(=O)O C6H9NO5S
O 3.5069 -0.5760 0.3631
H -2.8118 1.7958 1.7191
N 0.1464 -1.0326 -0.2671
S 2.7568 -1.2284 -0.6675
O -1.7498 -0.3412 -1.3515
H -0.7553 0.3101 1.6588
H 1.1815 0.5721 -1.1327
H 1.7549 -3.3427 -0.9070
C -1.5155 2.4945 0.1923
C 1.1632 -0.4352 -0.7148
C -2.3917 1.4265 0.7850
C -1.1075 -0.3796 -0.3348
H 3.3628 -3.3686 -0.1217
O -2.1463 3.6732 0.0928
H 1.9232 -2.8590 0.8122
H -2.2331 -0.6208 1.4366
H -3.2218 1.2623 0.0983
O -0.3750 2.3281 -0.1632
C -1.6004 0.1489 0.9925
C 2.3941 -2.8756 -0.1649
O 3.2413 -1.2422 -2.0142
H -1.5228 4.2903 -0.3113

Harmonic vibrations (cm^-1): 23, 37, 58, 77, 101, 110, 124, 193, 206, 225, 282, 297, 310, 354, 438, 444, 506, 519, 539, 595, 634, 643, 691, 720, 820, 831, 892, 940, 976, 978, 980, 1009, 1061, 1146, 1176, 1181, 1222, 1256, 1324, 1327, 1357, 1381, 1396, 1434, 1453, 1460, 1462, 1473, 1701, 1789, 1804, 3067, 3070, 3078, 3105, 3120, 3130, 3175, 3194, 3768
Zero-point energy: 423 kJ/mol
Entropy at 298.15 K (vibrations below 60 cm^-1 counted as 60): 499.9 J/(mol K)
Rotational constants (GHz): 1.476, 0.334, 0.307

CS(=O)(=O)/C=N\C(=O)CCC(=O)O, C6H9NO5S:

22
CS(=O)(=O)/C=N\C(=O)CCC(=O)O C6H9NO5S
H 2.5628 2.1508 1.1755
C 2.1704 -1.1030 2.0721
O -0.1167 0.1321 2.1768
C 1.7828 1.4325 0.9377
C -1.8562 -0.5830 -2.5067
H -3.1095 0.2694 -1.0507
O 1.7867 1.0448 3.5081
H 1.8497 -1.5265 1.1234
O -1.2662 0.0313 -3.3560
N 1.2576 1.3812 -0.2044
H 3.2357 -0.8882 2.0828
S 1.2845 0.3957 2.3356
H 1.9062 -1.7500 2.9067
H -2.2563 -1.9898 -3.6607
H -1.3834 1.4219 0.2507
C -1.1083 0.9720 -0.7027
C -2.0886 -0.1123 -1.0970
H -1.0759 1.7633 -1.4519
H -2.0315 -0.9644 -0.4235
O 0.6064 -0.7158 -0.8192
O -2.4307 -1.7783 -2.7350
C 0.2805 0.4163 -0.5614

Harmonic vibrations (cm^-1): 17, 46, 58, 73, 95, 143, 148, 194, 221, 245, 276, 322, 331, 384, 424, 478, 512, 527, 562, 593, 630, 654, 672, 731, 774, 826, 836, 898, 975, 983, 988, 1000, 1076, 1123, 1168, 1180, 1221, 1270, 1317, 1327, 1354, 1386, 1404, 1437, 1447, 1455, 1466, 1467, 1704, 1776, 1820, 3052, 3068, 3073, 3119, 3132, 3139, 3162, 3174, 3771
Zero-point energy: 423 kJ/mol
Entropy at 298.15 K (vibrations below 60 cm^-1 counted as 60): 493.2 J/(mol K)
Rotational constants (GHz): 1.821, 0.343, 0.334

CS(=O)(=O)/C=N/C(=O)CCN, C5H10N2O3S:

21
CS(=O)(=O)/C=N/C(=O)CCN C5H10N2O3S
H 0.2943 -1.8467 -2.6680
H -1.6735 0.8777 3.7173
N -0.0431 -0.8235 0.5019
N 1.1265 0.7165 -2.0891
H 1.1423 1.7217 -2.1943
H -0.8506 0.7282 -1.4691
C -1.3165 0.2672 2.8908
S 0.1284 1.0933 2.3200
C -0.2374 0.2053 -2.2027
H -1.2584 -1.6601 -1.8476
H -0.6955 0.3667 -3.1825
C -0.2346 -1.2858 -1.8988
H -2.0490 0.2273 2.0919
C 0.6959 0.0858 0.9678
O 1.2823 -2.4445 -0.4325
C 0.4525 -1.5891 -0.5911
H -1.0470 -0.7269 3.2327
O 1.1368 1.0348 3.3337
O -0.2457 2.3533 1.7471
H 1.6797 0.3664 0.5913
H 1.7128 0.3324 -2.8189

Harmonic vibrations (cm^-1): 27, 47, 80, 105, 119, 153, 190, 209, 252, 290, 302, 314, 358, 428, 445, 499, 529, 600, 665, 724, 799, 846, 892, 922, 927, 975, 978, 982, 1011, 1098, 1125, 1174, 1238, 1267, 1320, 1326, 1356, 1370, 1378, 1429, 1452, 1459, 1468, 1527, 1661, 1697, 1792, 3018, 3060, 3070, 3087, 3110, 3120, 3175, 3193, 3506, 3594
Zero-point energy: 429 kJ/mol
Entropy at 298.15 K (vibrations below 60 cm^-1 counted as 60): 465.4 J/(mol K)
Rotational constants (GHz): 1.651, 0.567, 0.505

CS(=O)(=O)/C=N\C(=O)COC(F)(F)F, C5H6F3NO4S:

20
CS(=O)(=O)/C=N\C(=O)COC(F)(F)F C5H6F3NO4S
O -1.9244 0.3133 2.5879
O -1.5910 0.0936 0.1212
C 1.2195 2.5553 -1.6218
H -1.5712 -2.4729 2.5063
S -1.3802 -0.3757 1.4597
O 0.5640 -2.0092 -0.9199
C 0.8340 -0.8907 -0.5649
H -2.9142 -2.0985 1.3901
F 1.4877 3.5926 -0.8558
C -1.8349 -2.0759 1.5296
O 1.2031 1.4577 -0.8495
F 0.0528 2.7658 -2.2332
N 1.2247 -0.6084 0.7575
H -1.3232 -2.5982 0.7246
H 0.7465 -0.2723 2.7215
H -0.0211 0.3020 -2.0691
H 1.7331 0.0233 -2.2546
C 0.9334 0.2474 -1.5491
F 2.1491 2.4825 -2.5811
C 0.4123 -0.4317 1.7004

Harmonic vibrations (cm^-1): 13, 26, 54, 88, 102, 126, 150, 169, 203, 222, 265, 328, 336, 380, 406, 438, 481, 493, 532, 616, 632, 640, 646, 708, 736, 787, 814, 896, 917, 983, 987, 1035, 1122, 1172, 1200, 1223, 1278, 1286, 1318, 1325, 1354, 1393, 1412, 1456, 1465, 1487, 1718, 1781, 3052, 3072, 3138, 3147, 3161, 3172
Zero-point energy: 335 kJ/mol
Entropy at 298.15 K (vibrations below 60 cm^-1 counted as 60): 500.1 J/(mol K)
Rotational constants (GHz): 1.136, 0.358, 0.317